Torsional profiles of C=C/C=C(/C#CC)C=O, computed (isolated molecules, the rest relaxed at each angle, atoms numbered as in the SMILES, hydrogens last, machine-learned potential, ±0.4 kJ/mol):

C1-C2-C3-C4 angle (degrees)	relative energy (kJ/mol)
0	25.5
60	28.1
120	22.7
180	0.0
240	22.7
300	28.1